**Conformers (calculated, gas phase, atoms numbered as in the SMILES, hydrogens last, ±0.1 kcal/mol)**

**Cl[C@H]1COCN(COCc2ccccc2)[C@@H]1Cc1cccnc1**

conformer	shape	relative energy (kcal/mol)
1	C5-N6-C7-O8 -76°; N6-C7-O8-C9 -69°; C7-O8-C9-C10 -60°; O8-C9-C10-C11 -57°; N6-C16-C17-C18 63°; Cl1 on C2 axial; C7 on N6 axial; C17 on C16 axial	0.00
2	C5-N6-C7-O8 -79°; N6-C7-O8-C9 175°; C7-O8-C9-C10 -74°; O8-C9-C10-C11 -30°; N6-C16-C17-C18 -75°; Cl1 on C2 equatorial; C7 on N6 axial; C17 on C16 equatorial	0.84
3	C5-N6-C7-O8 -155°; N6-C7-O8-C9 66°; C7-O8-C9-C10 62°; O8-C9-C10-C11 -125°; N6-C16-C17-C18 53°; Cl1 on C2 axial; C7 on N6 axial; C17 on C16 axial	1.82
4	C5-N6-C7-O8 -69°; N6-C7-O8-C9 -60°; C7-O8-C9-C10 101°; O8-C9-C10-C11 44°; N6-C16-C17-C18 61°; Cl1 on C2 axial; C7 on N6 axial; C17 on C16 axial	2.05
5	C5-N6-C7-O8 80°; N6-C7-O8-C9 68°; C7-O8-C9-C10 67°; O8-C9-C10-C11 -141°; N6-C16-C17-C18 142°; Cl1 on C2 equatorial; C7 on N6 axial; C17 on C16 equatorial	2.39

**Cl[C@H]1CSC[C@H](C[C@H]2CCCCO2)[C@H]2CNCCC[C@@H]21**

conformer	shape	relative energy (kcal/mol)
1	C5-C6-C7-C8 80°; C6-C7-C8-C9 171°; C7 on C8 equatorial	0.00
2	C5-C6-C7-C8 -68°; C6-C7-C8-C9 97°; C7 on C8 equatorial	1.01
3	C5-C6-C7-C8 50°; C6-C7-C8-C9 -93°; C7 on C8 equatorial	1.91
4	C5-C6-C7-C8 170°; C6-C7-C8-C9 -178°; C7 on C8 equatorial	3.41
5	C5-C6-C7-C8 57°; C6-C7-C8-C9 56°	3.88

**Cl[C@H]1CSC[C@H](C[C@H]2CCCCO2)[C@@H]2CNCCC[C@H]21**

conformer	shape	relative energy (kcal/mol)
1	C5-C6-C7-C8 84°; C6-C7-C8-C9 171°; C7 on C8 axial	0.00
2	C5-C6-C7-C8 87°; C6-C7-C8-C9 -52°; C7 on C8 axial	4.49
3	C5-C6-C7-C8 60°; C6-C7-C8-C9 71°	4.66
4	C5-C6-C7-C8 85°; C6-C7-C8-C9 -172°	4.68
5	C5-C6-C7-C8 168°; C6-C7-C8-C9 -176°	4.95

**Cl[C@H]1Cc2nc(C[C@H]3CC[C@@H]4CCO[C@@H]4C3)nnc2CCO1**

conformer	shape	relative energy (kcal/mol)
1	N5-C6-C7-C8 61°; C6-C7-C8-C9 59°; C7 on C8 equatorial; C12 on C11 equatorial; O14 on C15 axial	0.00
2	N5-C6-C7-C8 -101°; C6-C7-C8-C9 65°; C7 on C8 equatorial; C12 on C11 equatorial; O14 on C15 axial	0.98
3	N5-C6-C7-C8 -90°; C6-C7-C8-C9 -62°; C7 on C8 equatorial; C12 on C11 equatorial; O14 on C15 axial	1.37
4	N5-C6-C7-C8 38°; C6-C7-C8-C9 154°; C7 on C8 equatorial; C12 on C11 equatorial; O14 on C15 axial	2.75
5	N5-C6-C7-C8 -179°; C6-C7-C8-C9 -63°; C7 on C8 equatorial; C12 on C11 equatorial; O14 on C15 axial	2.95

**Cl[C@H]1Cc2nc(C[C@@H]3CC[C@H]4CCO[C@H]4C3)nnc2CCO1**

conformer	shape	relative energy (kcal/mol)
1	N5-C6-C7-C8 100°; C6-C7-C8-C9 -55°	0.00
2	N5-C6-C7-C8 -69°; C6-C7-C8-C9 -57°	0.06
3	N5-C6-C7-C8 -106°; C6-C7-C8-C9 -175°	0.37
4	N5-C6-C7-C8 -82°; C6-C7-C8-C9 76°	0.81
5	N5-C6-C7-C8 -67°; C6-C7-C8-C9 -61°	0.82

**Cl[C@H]1Cc2nc(C[C@@H]3CC[C@H]4CCO[C@@H]4C3)nnc2CCO1**

conformer	shape	relative energy (kcal/mol)
1	N5-C6-C7-C8 -70°; C6-C7-C8-C9 -63°; C7 on C8 equatorial; C12 on C11 equatorial; O14 on C15 equatorial	0.00
2	N5-C6-C7-C8 -99°; C6-C7-C8-C9 -174°; C7 on C8 equatorial; C12 on C11 equatorial; O14 on C15 equatorial	0.08
3	N5-C6-C7-C8 71°; C6-C7-C8-C9 -173°; C7 on C8 equatorial; C12 on C11 equatorial; O14 on C15 equatorial	0.13
4	N5-C6-C7-C8 -100°; C6-C7-C8-C9 -174°; C7 on C8 equatorial; C12 on C11 equatorial; O14 on C15 equatorial	0.17
5	N5-C6-C7-C8 118°; C6-C7-C8-C9 -60°; C7 on C8 equatorial; C12 on C11 equatorial; O14 on C15 equatorial	0.40